# Bond strengths (computed, isolated molecules, 298.15 K, ±0.6 kcal/mol)

## C=Cc1nc(N(C)C)cc(C(F)(F)F)n1

| bond | radicals formed | bond dissociation enthalpy (kcal/mol) |
| --- | --- | --- |
| C-F | C=Cc1nc([C](F)F)cc(N(C)C)n1 + [F] | 119.7 |
| C-C | [CH]=C + CN(C)c1cc(C(F)(F)F)n[c]n1 | 114.7 |
| C-H | C=Cc1nc(N(C)C)[c]c(C(F)(F)F)n1 + [H] | 113.9 |
| C-H | [CH]=Cc1nc(N(C)C)cc(C(F)(F)F)n1 + [H] | 112.6 |
| C-H | C=[C]c1nc(N(C)C)cc(C(F)(F)F)n1 + [H] | 112.3 |
| C-C | C=Cc1n[c]cc(N(C)C)n1 + F[C](F)F | 103.9 |
| C-N | C=Cc1n[c]cc(C(F)(F)F)n1 + C[N]C | 100.7 |
| C-H | [CH2]N(C)c1cc(C(F)(F)F)nc(C=C)n1 + [H] | 91.5 |
| C-N | C=Cc1nc([N]C)cc(C(F)(F)F)n1 + [CH3] | 80.7 |

## CC(=O)Oc1ccc2ccc(S(C)(=O)=O)cc2n1

| bond | radicals formed | bond dissociation enthalpy (kcal/mol) |
| --- | --- | --- |
| C-H | CC(=O)Oc1ccc2ccc(S(C)(=O)=O)[c]c2n1 + [H] | 116.7 |
| C-H | CC(=O)Oc1ccc2c[c]c(S(C)(=O)=O)cc2n1 + [H] | 114.9 |
| C-H | CC(=O)Oc1[c]cc2ccc(S(C)(=O)=O)cc2n1 + [H] | 114.2 |
| C-H | CC(=O)Oc1c[c]c2ccc(S(C)(=O)=O)cc2n1 + [H] | 113.5 |
| C-H | CC(=O)Oc1ccc2[c]cc(S(C)(=O)=O)cc2n1 + [H] | 113.4 |
| C-H | [CH2]S(=O)(=O)c1ccc2ccc(OC(C)=O)nc2c1 + [H] | 104.3 |
| C-H | [CH2]C(=O)Oc1ccc2ccc(S(C)(=O)=O)cc2n1 + [H] | 98.6 |
| C-O | CC([O])=O + CS(=O)(=O)c1ccc2cc[c]nc2c1 | 98.3 |
| C-C | [CH3] + CS(=O)(=O)c1ccc2ccc(O[C]=O)nc2c1 | 92.7 |
| C-S | CC(=O)Oc1ccc2cc[c]cc2n1 + C[S](=O)=O | 82.4 |
| C-O | C[C]=O + CS(=O)(=O)c1ccc2ccc([O])nc2c1 | 81.7 |
| C-S | CC(=O)Oc1ccc2ccc([S](=O)=O)cc2n1 + [CH3] | 72.0 |

## CN(CS(C)(=O)=O)c1ccccn1

| bond | radicals formed | bond dissociation enthalpy (kcal/mol) |
| --- | --- | --- |
| C-H | CN(CS(C)(=O)=O)c1cc[c]cn1 + [H] | 115.0 |
| C-H | CN(CS(C)(=O)=O)c1[c]cccn1 + [H] | 112.4 |
| C-H | CN(CS(C)(=O)=O)c1c[c]ccn1 + [H] | 112.2 |
| C-H | CN(CS(C)(=O)=O)c1ccc[c]n1 + [H] | 107.4 |
| C-H | [CH2]S(=O)(=O)CN(C)c1ccccn1 + [H] | 104.4 |
| C-N | C[N]CS(C)(=O)=O + [c]1ccccn1 | 99.0 |
| C-H | CN([CH]S(C)(=O)=O)c1ccccn1 + [H] | 94.1 |
| C-H | [CH2]N(CS(C)(=O)=O)c1ccccn1 + [H] | 93.6 |
| C-N | C[N]c1ccccn1 + [CH2]S(C)(=O)=O | 80.4 |
| C-N | [CH3] + CS(=O)(=O)C[N]c1ccccn1 | 76.8 |
| C-S | CN(C[S](=O)=O)c1ccccn1 + [CH3] | 68.5 |
| C-S | [CH2]N(C)c1ccccn1 + C[S](=O)=O | 64.6 |